Enthalpies of isomers of C11H11ClS, computed (isolated molecules, 298.15 K, from a machine-learned potential, ±1 kJ/mol)

isomer: enthalpy above the lowest of these (kJ/mol)
C=CCS/C=C/c1ccc(Cl)cc1: 0
C=CCS/C=C\c1ccc(Cl)cc1: 2